Calculated conformers of O[C@]12CCC[C@H]1C[C@@H](Cl)O2 (isolated molecules, atoms numbered as in the SMILES, hydrogens last, ±0.4 kJ/mol)

{"conformer": "1", "shape": "H11-O1-C2-C3 179°", "relative_energy_kj_per_mol": 0.00}
{"conformer": "2", "shape": "H11-O1-C2-C3 -63°", "relative_energy_kj_per_mol": 1.73}
{"conformer": "3", "shape": "H11-O1-C2-C3 -63°", "relative_energy_kj_per_mol": 7.61}
{"conformer": "4", "shape": "H11-O1-C2-C3 -174°", "relative_energy_kj_per_mol": 11.39}